# Calculated bond dissociation enthalpies (gas phase, 298.15 K, some bonds left out, from a machine-learned potential, ±0.5 kcal/mol)

## CCC1CCCC(S)O1

| bond | radicals formed | bond dissociation enthalpy (kcal/mol) |
| --- | --- | --- |
| C-H | [CH2]CC1CCCC(S)O1 + [H] | 101.6 |
| C-H | CCC1[CH]CCC(S)O1 + [H] | 100.4 |
| C-H | C[CH]C1CCCC(S)O1 + [H] | 100.3 |
| C-H | CCC1C[CH]CC(S)O1 + [H] | 99.1 |
| C-H | CCC1CC[CH]C(S)O1 + [H] | 98.8 |
| C-H | CC[C]1CCCC(S)O1 + [H] | 95.9 |
| C-H | CCC1CCC[C](S)O1 + [H] | 92.6 |
| C-C | [CH3] + [CH2]C1CCCC(S)O1 | 90.9 |
| C-C | [CH2]C + SC1CCC[CH]O1 | 88.7 |
| S-H | CCC1CCCC([S])O1 + [H] | 87.5 |
| C-S | CCC1CCC[CH]O1 + [SH] | 72.8 |

## O=Cc1cnno1

| bond | radicals formed | bond dissociation enthalpy (kcal/mol) |
| --- | --- | --- |
| C-H | O=Cc1[c]nno1 + [H] | 122.9 |
| C-H | O=[C]c1cnno1 + [H] | 92.8 |

## NC(=O)N1CCC(C2CC2)CC1

| bond | radicals formed | bond dissociation enthalpy (kcal/mol) |
| --- | --- | --- |
| C-H | NC(=O)N1CCC(C2[CH]C2)CC1 + [H] | 108.8 |
| C-H | NC(=O)N1CCC([C]2CC2)CC1 + [H] | 106.2 |
| N-H | [NH]C(=O)N1CCC(C2CC2)CC1 + [H] | 105.7 |
| C-H | NC(=O)N1C[CH]C(C2CC2)CC1 + [H] | 100.4 |
| C-C | NC(=O)N1CC[CH]CC1 + [CH]1CC1 | 97.8 |
| C-H | NC(=O)N1CC[C](C2CC2)CC1 + [H] | 95.8 |
| C-N | [NH2] + O=[C]N1CCC(C2CC2)CC1 | 93.6 |
| C-H | NC(=O)N1[CH]CC(C2CC2)CC1 + [H] | 91.2 |
| C-N | N[C]=O + C1CC(C2CC2)CC[N]1 | 89.1 |